A distorted molecule: calculated positions (Å) and forces (eV/Å, ±0.009); atoms in the order of the SMILES, hydrogens last

**CP(C)/C=C/c1ccco1**

Energy above the relaxed shape: 0.49 eV

| atom | x (Å) | y (Å) | z (Å) | Fx (eV/Å) | Fy (eV/Å) | Fz (eV/Å) |
| --- | --- | --- | --- | --- | --- | --- |
| C1 | -1.55 | 1.05 | 2.64 | -2.49 | -0.80 | 0.28 |
| P2 | -0.15 | 1.63 | 1.71 | 1.04 | 0.46 | -0.95 |
| C3 | -0.95 | 3.05 | 0.78 | -0.67 | -1.33 | 0.94 |
| C4 | -0.09 | 0.39 | 0.36 | -3.10 | 1.08 | 0.54 |
| C5 | 0.98 | -0.30 | 0.06 | 2.01 | -0.17 | 0.34 |
| C6 | 1.08 | -1.28 | -0.96 | 0.46 | -0.41 | -0.08 |
| C7 | 2.15 | -2.03 | -1.39 | -2.06 | -0.35 | -1.06 |
| C8 | 1.66 | -2.86 | -2.47 | -2.76 | 3.36 | 2.33 |
| C9 | 0.33 | -2.47 | -2.57 | 0.08 | -2.75 | -2.28 |
| O10 | -0.05 | -1.57 | -1.67 | 0.63 | 0.52 | 0.50 |
| H11 | -1.89 | 1.79 | 3.39 | 0.40 | -0.25 | -0.19 |
| H12 | -1.35 | 0.10 | 3.17 | 0.06 | 0.57 | -0.26 |
| H13 | -2.48 | 0.87 | 2.01 | 1.13 | 0.13 | 0.53 |
| H14 | -1.24 | 3.81 | 1.51 | 0.20 | 0.18 | -0.19 |
| H15 | -1.86 | 2.68 | 0.29 | 0.03 | 0.10 | -0.03 |
| H16 | -0.27 | 3.37 | 0.04 | 0.55 | 0.63 | -0.53 |
| H17 | -1.06 | 0.17 | -0.16 | 0.89 | 0.23 | 0.33 |
| H18 | 1.89 | -0.07 | 0.62 | -0.12 | -0.22 | -0.25 |
| H19 | 3.11 | -1.99 | -1.00 | 1.46 | 0.11 | 0.65 |
| H20 | 2.18 | -3.52 | -3.04 | 1.23 | -1.78 | -1.54 |
| H21 | -0.47 | -2.87 | -3.25 | 1.04 | 0.69 | 0.92 |